# Bond lengths and angles, calculated (gas phase, atoms numbered as in the SMILES, hydrogens last)

## CSCNC(=O)OCc1ccccc1

bond	length (Å)
C1-S2	1.802
S2-C3	1.809
C3-N4	1.439
N4-C5	1.360
C5=O6	1.210
C5-O7	1.351
O7-C8	1.442
C8-C9	1.501
C9:C10	1.395
C10:C11	1.389
C11:C12	1.392
C12:C13	1.391
C13:C14	1.391
C14:C9	1.394

angle	value (degrees)
C1-S2-C3	99.5
S2-C3-N4	114.3
C3-N4-C5	120.1
N4-C5-O6	125.5
N4-C5-O7	109.8
O6-C5-O7	124.7
C5-O7-C8	114.6
O7-C8-C9	110.7
C8-C9-C10	119.8
C8-C9-C14	120.9
C10-C9-C14	119.3
C9-C10-C11	120.5
C10-C11-C12	119.9
C11-C12-C13	119.9

## FC(F)(F)OCc1nsc(C(F)(F)F)n1

bond	length (Å)
F1-C2	1.338
C2-F3	1.337
C2-F4	1.317
C2-O5	1.342
O5-C6	1.435
C6-C7	1.491
C7:N8	1.317
N8:S9	1.637
S9:C10	1.706
C10-C11	1.504
C11-F12	1.337
C11-F13	1.328
C11-F14	1.326
C10:N15	1.303
N15:C7	1.365

angle	value (degrees)
F1-C2-F3	106.6
F1-C2-F4	108.6
F1-C2-O5	112.3
F3-C2-F4	108.6
F3-C2-O5	112.4
F4-C2-O5	108.3
C2-O5-C6	114.4
O5-C6-C7	106.5
C6-C7-N8	120.5
C6-C7-N15	120.3
N8-C7-N15	119.2
C7-N8-S9	108.1
N8-S9-C10	92.0
S9-C10-C11	124.0